**Computed proton affinities of C=CC(C=C)N=C=O (gas phase, 298.15 K, ±0.5 kcal/mol)**

{"ion_formed": "C=CC(C=C)[NH+]=C=O", "atom": "N", "proton_affinity_kcal_per_mol": 190.8}
{"ion_formed": "C=CC(C=C)N=C=[OH+]", "atom": "O", "proton_affinity_kcal_per_mol": 175.7}